# Calculated geometry (gas phase, Å, at the energy minimum)

20
C8H10OS
C -0.3556 -0.0924 1.6619
H 2.7051 2.3155 -1.1714
H 2.4908 0.8342 -2.1090
C 0.6012 -0.2572 -0.5589
C -0.1577 -0.7864 0.4728
H -0.9232 -0.5341 2.4711
H -3.1054 -2.7940 -0.2551
C -2.5222 -1.8954 -0.0691
H -2.5057 -1.2575 -0.9501
C 1.1669 1.0121 -0.4280
H 0.7503 -0.8534 -1.4508
H 0.0655 1.7294 2.7099
C 0.9561 1.7158 0.7570
H 1.3983 2.6963 0.8766
H -2.9108 -1.3612 0.7958
H 1.3221 2.1417 -2.2462
C 1.9695 1.6082 -1.5493
C 0.2035 1.1716 1.7945
O -0.3127 -2.9623 -1.0157
S -0.8360 -2.4310 0.2640
SMILES: Cc1cccc([S@@](C)=O)c1

25
C8H12N4O
C 2.6286 0.3563 -2.7147
C -2.7706 0.5470 2.2505
H 1.0665 -2.1308 0.1947
C -0.9715 0.5061 0.5322
C -3.8484 1.4538 2.7916
N -0.5024 1.2908 -0.4230
H 3.2338 -0.1188 -3.4826
C 2.9099 -1.7801 -1.5278
O -2.5725 -0.5623 2.7109
N 0.5105 0.8940 -1.1885
N -2.0383 1.0843 1.2299
H -3.5325 1.8193 3.7671
H 3.6015 -1.9546 -2.3471
H -4.7515 0.8665 2.9304
H -0.8295 -1.3561 1.6148
H -4.0590 2.3032 2.1460
N 2.0370 -0.6854 -1.8936
C 1.0490 -0.3152 -1.0106
H 1.8470 0.9443 -3.1815
H -2.2728 2.0042 0.8959
C -0.4325 -0.7585 0.8120
C 0.6059 -1.1716 0.0220
H 2.3428 -2.6963 -1.3774
H 3.2579 1.0349 -2.1299
H 3.4911 -1.5751 -0.6213
SMILES: CC(=O)Nc1ccc(N(C)C)nn1

22
C6H13N3
H 1.5408 0.4681 2.5289
H 2.5532 -0.6773 1.6170
H 2.8236 2.4912 -0.1554
N -3.1811 -0.1769 0.2216
H -3.1482 -2.1183 -0.5083
C -0.5140 -0.3465 -0.7156
H 2.6306 2.3620 1.5993
C 1.6347 -0.0772 1.5919
H 3.7385 1.2610 0.7386
H 1.0262 -0.9023 -2.1548
N 1.6611 0.8915 0.4989
H -4.1401 -0.2694 0.5253
H -3.0667 0.7747 -0.1029
C 2.7850 1.7991 0.6805
H 0.7811 -0.7418 1.4903
C -2.9069 -1.1121 -0.8600
N 1.8846 0.2077 -0.7329
H -1.2205 -1.7243 -2.1255
C 0.8484 -0.3640 -1.2287
H -0.7330 0.2908 0.1283
C -1.4734 -1.0875 -1.2831
H -3.5241 -0.9486 -1.7533
SMILES: CN(C)/N=C\C=C\CN

24
C8H13NO2
H -2.2662 -0.6497 -0.6161
H -0.8839 -1.2076 -2.6423
H 2.1750 -0.4682 3.1087
C -0.0462 0.9001 0.1797
O -0.5451 0.5453 1.3850
H -0.3235 -0.6943 2.9495
H -1.8899 -2.2375 0.0601
H -0.0924 2.9661 0.5211
H 1.1283 0.8530 -2.9002
C 0.3463 0.1703 -0.9177
O 0.3720 -1.1965 -1.0026
C -0.7549 -1.7405 -1.6970
H 2.1576 0.5951 1.7015
H 0.7808 3.3225 -1.8279
C 0.2853 -0.3852 2.1033
H -2.8512 -2.1116 -1.4203
H -0.4812 -2.7706 -1.9171
C 0.7589 1.0964 -1.9194
H 0.4772 -1.2498 1.4686
C 1.5760 0.2564 2.5579
C -2.0178 -1.6797 -0.8662
C 0.5980 2.3549 -1.3988
H 1.3767 1.1070 3.2079
N 0.1201 2.2240 -0.1177
SMILES: CCOc1cc[nH]c1OCC